Electron affinities of radicals (computed, gas phase, 298.15 K, ±2 kJ/mol)

radical	anion	electron affinity (kJ/mol)
[CH2]C(=O)OC=CSCC=C	C=CCSC=COC([CH2-])=O	235